# Conformers, calculated (gas phase, atoms numbered as in the SMILES, hydrogens last, from a machine-learned potential, ±0.4 kJ/mol)

## CC(C)(C)c1ncccc1F

conformer,shape,ΔE (kJ/mol)
1,C1-C2-C5-N6 0°,0.0
2,C1-C2-C5-N6 180°,6.7

## 3-isopropylpyridine (CC(C)c1cccnc1)

conformer,shape,ΔE (kJ/mol)
1,C1-C2-C4-C5 62°,0.0
2,C1-C2-C4-C5 118°,1.5

## CC(C)c1cccnc1CC#N

conformer,shape,ΔE (kJ/mol)
1,C1-C2-C4-C5 -67°; N8-C9-C10-C11 115°,0.0
2,C1-C2-C4-C5 62°; N8-C9-C10-C11 0°,11.0
3,C1-C2-C4-C5 -106°; N8-C9-C10-C11 -86°,12.3